# Calculated molecules in contact (gas phase, best geometry found, against the relaxed molecules far apart, from a machine-learned potential, ±0.004 eV)

pair: binding energy (eV)
N#C/C=N/O with O=c1cccc[nH]1: 0.784